# Reaction enthalpies from bond strengths (calculated, isolated molecules, 298.15 K, bond dissociation enthalpies in kJ/mol, machine-learned potential, ±2 kJ/mol)

O=C(CF)Nc1cccc(F)c1 + CCl -> C + O=C(CF)Nc1cc(F)ccc1Cl
Broken: H-C in O=C(CF)Nc1cccc(F)c1 478.2, C-Cl in CCl 349.7
Formed: H-C in C 438.0, C-Cl in O=C(CF)Nc1cc(F)ccc1Cl 410.4
ΔH = 827.9 - 848.4 = -20.5 kJ/mol

C#Cc1nc2ccc(C(=O)OC)cc2[nH]1 + OO -> C#Cc1nc2ccc(O)cc2[nH]1 + COC(=O)O
Broken: C-C in C#Cc1nc2ccc(C(=O)OC)cc2[nH]1 455.3, O-O in OO 209.5
Formed: C-O in C#Cc1nc2ccc(O)cc2[nH]1 465.2, C-O in COC(=O)O 468.3
ΔH = 664.8 - 933.5 = -268.7 kJ/mol

N#CC=Cc1ccc(F)cc1 + CCl -> C + N#CC=Cc1ccc(F)c(Cl)c1
Broken: H-C in N#CC=Cc1ccc(F)cc1 484.5, C-Cl in CCl 349.7
Formed: H-C in C 438.0, C-Cl in N#CC=Cc1ccc(F)c(Cl)c1 403.7
ΔH = 834.2 - 841.7 = -7.5 kJ/mol